# Calculated electron affinities of radicals (gas phase, 298.15 K, ±0.5 kcal/mol)

{"radical": "CC(Cc1ccccc1)OC(=O)[CH]C(F)(F)F", "anion": "CC(Cc1ccccc1)OC(=O)[CH-]C(F)(F)F", "electron_affinity_kcal_per_mol": 65.4}
{"radical": "N#C[C](C=O)CC=O", "anion": "N#C[C-](C=O)CC=O", "electron_affinity_kcal_per_mol": 74.7}
{"radical": "N#CC([CH]C=O)C=O", "anion": "N#CC(C=O)[CH-]C=O", "electron_affinity_kcal_per_mol": 66.1}